Conformers (computed, gas phase, atoms numbered as in the SMILES, hydrogens last, ±0.4 kJ/mol)

**NCc1cccc(/C=C\c2ccc(N)cc2)c1**

conformer,shape,ΔE (kJ/mol)
1,H18-N1-C2-C3 -57°; N1-C2-C3-C4 -101°; C6-C7-C8-C9 143°; C8-C9-C10-C11 -43°; C12-C13-N14-H29 28°,0.00
2,H18-N1-C2-C3 -56°; N1-C2-C3-C4 99°; C6-C7-C8-C9 -142°; C8-C9-C10-C11 -140°; C12-C13-N14-H29 -26°,0.67
3,H18-N1-C2-C3 60°; N1-C2-C3-C4 -159°; C6-C7-C8-C9 141°; C8-C9-C10-C11 -43°; C12-C13-N14-H29 -157°,3.24
4,H18-N1-C2-C3 -57°; N1-C2-C3-C4 90°; C6-C7-C8-C9 144°; C8-C9-C10-C11 144°; C12-C13-N14-H29 -27°,3.47
5,H18-N1-C2-C3 -57°; N1-C2-C3-C4 89°; C6-C7-C8-C9 42°; C8-C9-C10-C11 35°; C12-C13-N14-H29 26°,4.56

**c1nnc2c(n1)SC[C@@H]2CC[C@@H]1C[C@@H]2[C@H]3CCCC[C@@H]3O[C@@H]2S1**

conformer,shape,ΔE (kJ/mol)
1,C8-C9-C10-C11 171°; C9-C10-C11-C12 -178°; C10-C11-C12-C13 -65°; C14 on C15 equatorial; O21 on C20 equatorial,0.00
2,C8-C9-C10-C11 63°; C9-C10-C11-C12 -174°; C10-C11-C12-C13 -175°; C14 on C15 equatorial; O21 on C20 equatorial,0.89
3,C8-C9-C10-C11 162°; C9-C10-C11-C12 -178°; C10-C11-C12-C13 -175°; C14 on C15 equatorial; O21 on C20 equatorial,2.41
4,C8-C9-C10-C11 61°; C9-C10-C11-C12 69°; C10-C11-C12-C13 52°; C14 on C15 equatorial; O21 on C20 equatorial,4.51
5,C8-C9-C10-C11 -70°; C9-C10-C11-C12 180°; C10-C11-C12-C13 170°; C14 on C15 equatorial; O21 on C20 equatorial,9.16

**c1nnc2c(n1)SC[C@@H]2CC[C@@H]1C[C@@H]2[C@H]3CCCC[C@H]3O[C@@H]2S1**

conformer,shape,ΔE (kJ/mol)
1,C8-C9-C10-C11 58°; C9-C10-C11-C12 57°; C10-C11-C12-C13 175°; C14 on C15 equatorial; O21 on C20 axial,0.00
2,C8-C9-C10-C11 64°; C9-C10-C11-C12 64°; C10-C11-C12-C13 39°; C14 on C15 equatorial; O21 on C20 axial,1.11
3,C8-C9-C10-C11 -62°; C9-C10-C11-C12 178°; C10-C11-C12-C13 173°; C14 on C15 equatorial; O21 on C20 axial,1.35
4,C8-C9-C10-C11 168°; C9-C10-C11-C12 -70°; C10-C11-C12-C13 -167°; C14 on C15 equatorial; O21 on C20 axial,4.32
5,C8-C9-C10-C11 73°; C9-C10-C11-C12 -176°; C10-C11-C12-C13 180°; C14 on C15 equatorial; O21 on C20 axial,5.82

**c1nnc2c(n1)SC[C@@H]2CC[C@@H]1C[C@@H]2[C@H]3CCCC[C@H]3O[C@H]2S1**

conformer,shape,ΔE (kJ/mol)
1,C8-C9-C10-C11 177°; C9-C10-C11-C12 -179°; C10-C11-C12-C13 -175°,0.00
2,C8-C9-C10-C11 68°; C9-C10-C11-C12 -178°; C10-C11-C12-C13 -173°,1.03
3,C8-C9-C10-C11 68°; C9-C10-C11-C12 -177°; C10-C11-C12-C13 -173°,2.08
4,C8-C9-C10-C11 64°; C9-C10-C11-C12 179°; C10-C11-C12-C13 -63°,2.38
5,C8-C9-C10-C11 74°; C9-C10-C11-C12 -176°; C10-C11-C12-C13 -174°,2.90

**c1nnc2c(n1)SC[C@@H]2CC[C@@H]1C[C@H]2[C@@H]3CCCC[C@H]3O[C@H]2S1**

conformer,shape,ΔE (kJ/mol)
1,C8-C9-C10-C11 -83°; C9-C10-C11-C12 62°; C10-C11-C12-C13 -90°; C14 on C15 equatorial; O21 on C20 equatorial,0.00
2,C8-C9-C10-C11 66°; C9-C10-C11-C12 -178°; C10-C11-C12-C13 -176°; C14 on C15 equatorial; O21 on C20 equatorial,3.66
3,C8-C9-C10-C11 177°; C9-C10-C11-C12 -70°; C10-C11-C12-C13 -173°; C14 on C15 equatorial; O21 on C20 equatorial,5.55
4,C8-C9-C10-C11 65°; C9-C10-C11-C12 -176°; C10-C11-C12-C13 -67°; C14 on C15 equatorial; O21 on C20 equatorial,5.69
5,C8-C9-C10-C11 56°; C9-C10-C11-C12 57°; C10-C11-C12-C13 175°; C14 on C15 equatorial; O21 on C20 equatorial,6.60

**C[Si](C)(C)C/C(=N/O)[Si](C)(C)C**

conformer,shape,ΔE (kJ/mol)
1,C1-Si2-C5-C6 75°; Si2-C5-C6-N7 -81°; C6-N7-O8-H24 178°; C5-C6-Si9-C10 0°,0.00
2,C1-Si2-C5-C6 -178°; Si2-C5-C6-N7 85°; C6-N7-O8-H24 -177°; C5-C6-Si9-C10 0°,0.03
3,C1-Si2-C5-C6 -63°; Si2-C5-C6-N7 1°; C6-N7-O8-H24 180°; C5-C6-Si9-C10 119°,3.61